Isomers (computed, isolated molecules, 298.15 K):

C14H19NO2 (±1.1 kJ/mol)

isomer,enthalpy above the lowest of these (kJ/mol)
C=C[C@H](O/C=C\c1ccc(OC)cc1)N(C)C,0
C=C[C@H](O/C=C/c1ccc(OC)cc1)N(C)C,7

C6H11BO5 (±0.9 kJ/mol)

isomer,enthalpy above the lowest of these (kJ/mol)
O=C[C@H]1CC[C@@](O)(B(O)O)OC1,0
O=C[C@H]1CC[C@](O)(B(O)O)OC1,10

C9H16O2S (±2 kJ/mol)

isomer,enthalpy above the lowest of these (kJ/mol)
COC(=O)[C@H]1CCCS[C@H](C)C1,0
CCSC1(C(=O)OC)CCCC1,8
CS(=O)(=O)[C@H]1CC[C@@H]1C1CCC1,185

C13H10FN5O2S (±4 kJ/mol)

isomer,enthalpy above the lowest of these (kJ/mol)
N#CN(CC(=O)c1nc(NC=O)ns1)Cc1ccccc1F,0
CSc1nc(C#Cn2cnnc2O[C@H](C)F)cc2ncoc12,225

C14H15N3O3 (±1.3 kJ/mol)

isomer,enthalpy above the lowest of these (kJ/mol)
CC(=O)[C@](N)(/C=N/O)c1cc(Oc2ccccc2)c[nH]1,0
CC(=O)[C@](N)(/C=N\O)c1cc(Oc2ccccc2)c[nH]1,5

C8H17ClN2 (±0.9 kJ/mol)

isomer,enthalpy above the lowest of these (kJ/mol)
CN(C)[C@H]1CCC[C@H](Cl)CN1,0
CN(C)[C@H]1CCC[C@@H](Cl)CN1,4

C13H18BrN3O4S2 (±1.4 kJ/mol)

isomer,enthalpy above the lowest of these (kJ/mol)
CC(=O)[C@]1(S(C)(=O)=O)[C@@H](O)NCC[C@H]1[C@](S)(Br)c1ccncn1,0
CC(=O)[C@]1(S(C)(=O)=O)[C@H](O)NCC[C@H]1[C@](S)(Br)c1ccncn1,6
CC(=O)[C@]1(S(C)(=O)=O)[C@@H](O)NCC[C@H]1[C@@](S)(Br)c1ccncn1,10
CC(=O)[C@]1(S(C)(=O)=O)[C@@H](O)NCC[C@@H]1[C@@](S)(Br)c1ccncn1,19

C9H16O4Si (±3 kJ/mol)

isomer,enthalpy above the lowest of these (kJ/mol)
C[Si](C)(C)[C@H]1C(=O)OC[C@@H]1CC(=O)O,0
CC(=O)CC(=O)OC(=O)C[Si](C)(C)C,42
COC(=O)[C@H]1C(=O)OC[C@@H]1[Si](C)(C)C,63
COC(=O)/C(O)=C/C(=O)C[Si](C)(C)C,93